Computed electron affinities of radicals (gas phase, 298.15 K, machine-learned potential, ±0.02 eV):

radical: anion; electron affinity (eV)
COc1cccc(C[NH])n1: COc1cccc(C[NH-])n1; 1.032
[NH]CNC(=O)c1ccccc1: [NH-]CNC(=O)c1ccccc1; 1.546
[CH2]C(=O)OC1CCCCC1C#N: [CH2-]C(=O)OC1CCCCC1C#N; 2.228
COC(=O)C1=C[N]C(OC)=N1: COC(=O)c1c[n-]c(OC)n1; 2.849
NC[N]C(=O)c1ccccc1: NC[N-]C(=O)c1ccccc1; 3.051
O=Cc1ccnc(C(=O)[N]C2CCCCC2)n1: O=Cc1ccnc(C(=O)[N-]C2CCCCC2)n1; 3.158
N#CC(O)([CH]C=O)CF: N#CC(O)([CH-]C=O)CF; 3.176
C#CC[N]C(=O)c1cccc(C#C)c1: C#CC[N-]C(=O)c1cccc(C#C)c1; 3.322
[NH]C(=O)c1cccc(C(F)(F)F)c1: [NH-]C(=O)c1cccc(C(F)(F)F)c1; 3.366
[C]#Cc1cccc(C(=O)NCC#C)c1: [C-]#Cc1cccc(C(=O)NCC#C)c1; 3.448
[C]#CCNC(=O)c1cccc(C#C)c1: [C-]#CCNC(=O)c1cccc(C#C)c1; 3.463
N#CC([O])(CF)CC=O: N#CC([O-])(CF)CC=O; 3.663